A distorted molecule, calculated positions (Å) and forces (kJ/mol/Å, ±0.9). Atoms in the order of the SMILES, hydrogens last

**C[Si](C)(C)COCc1ccccc1**

Energy above the relaxed shape: 208.0 kJ/mol

Positions:
C1 -1.255 -2.226 -2.533
Si2 0.402 -1.495 -1.785
C3 1.776 -2.676 -1.997
C4 0.833 0.059 -2.650
C5 0.035 -1.178 -0.036
O6 1.166 -0.633 0.517
C7 0.943 -0.088 1.916
C8 0.051 1.014 2.091
C9 0.272 2.111 1.187
C10 -0.511 3.204 1.168
C11 -1.596 3.362 2.170
C12 -1.686 2.240 3.048
C13 -0.924 1.158 3.009
H14 -1.473 -3.160 -2.084
H15 -2.018 -1.529 -2.507
H16 -1.066 -2.412 -3.619
H17 2.025 -2.936 -3.008
H18 1.506 -3.617 -1.392
H19 2.642 -2.356 -1.439
H20 1.726 0.531 -2.182
H21 0.068 0.879 -2.590
H22 1.069 -0.059 -3.707
H23 -0.835 -0.467 0.106
H24 -0.253 -2.104 0.531
H25 1.944 0.040 2.332
H26 0.543 -0.918 2.502
H27 0.976 2.055 0.338
H28 -0.461 4.037 0.541
H29 -2.169 4.136 2.241
H30 -2.593 2.292 3.887
H31 -1.158 0.286 3.581

Forces:
C1 336.7 -6.0 -125.7
Si2 -189.2 -65.0 -185.1
C3 -31.2 -186.0 191.6
C4 15.5 208.5 10.6
C5 -204.6 -12.7 151.1
O6 125.4 205.3 268.8
C7 119.7 -366.5 -51.2
C8 126.7 331.7 -311.0
C9 65.0 -118.4 -87.5
C10 -367.4 132.6 319.8
C11 574.3 -707.5 -73.5
C12 -520.9 467.4 198.1
C13 73.8 -298.4 23.3
H14 -53.8 -79.3 50.9
H15 -168.7 119.9 40.7
H16 -6.8 -0.6 68.0
H17 11.8 -13.7 -38.2
H18 16.5 93.4 -114.5
H19 52.0 44.9 -14.8
H20 -32.2 -42.9 -21.2
H21 34.6 -84.6 -1.9
H22 -2.9 -19.7 -0.3
H23 49.8 -63.6 -42.8
H24 1.1 36.7 -43.8
H25 3.0 44.0 -39.6
H26 -6.5 -40.6 -4.4
H27 -2.9 -42.4 83.1
H28 70.1 75.0 -132.3
H29 -318.5 428.6 27.9
H30 240.7 -20.8 -215.2
H31 -11.3 -19.2 69.2